Distorted molecules: calculated forces (eV/Å, ±0.009) and positions (Å); atoms in the order of the SMILES, hydrogens last

**C#CCC1=C[C@@H]1c1ccc(N)cc1**

Energy above the relaxed shape: 0.50 eV

atom	Fx (eV/Å)	Fy (eV/Å)	Fz (eV/Å)	x (Å)	y (Å)	z (Å)
C1	0.10	-3.75	0.47	-0.30	4.78	1.91
C2	-0.06	0.50	-0.36	-0.27	3.56	2.06
C3	2.40	2.02	1.47	-0.23	2.06	2.18
C4	-0.65	1.06	0.04	0.88	1.46	1.40
C5	0.49	1.37	-0.40	1.86	1.55	0.57
C6	-0.10	-2.05	-0.08	1.43	0.19	0.91
C7	0.26	-0.81	0.86	0.64	-0.64	-0.07
C8	0.66	-1.49	-0.31	-0.26	-0.09	-0.97
C9	0.45	0.60	1.08	-0.96	-0.91	-1.89
C10	-0.23	-0.60	-0.46	-0.81	-2.28	-1.82
N11	1.65	2.84	-0.23	-1.52	-3.11	-2.73
C12	-1.91	-0.40	-1.54	0.10	-2.86	-0.87
C13	0.32	1.57	0.00	0.75	-2.06	0.00
H14	-0.04	2.03	-0.18	-0.31	5.79	1.84
H15	-0.37	0.05	-0.67	-0.03	1.83	3.25
H16	-1.76	-0.91	-0.56	-1.16	1.67	1.93
H17	-0.22	-0.32	0.24	2.50	2.18	-0.06
H18	-0.19	0.00	-0.38	2.04	-0.40	1.61
H19	-0.27	1.09	-0.08	-0.33	0.96	-1.03
H20	-0.18	-0.22	-0.29	-1.63	-0.42	-2.57
H21	-0.57	0.51	-0.18	-2.35	-2.73	-3.12
H22	-0.41	-3.19	1.05	-1.65	-3.99	-2.43
H23	0.22	0.07	0.08	0.14	-3.94	-0.84
H24	0.42	0.05	0.45	1.39	-2.54	0.72

Bond to hydrogen, length, relaxed length, force on H away from its neighbour:
C1–H14 1.01 1.07 2.04
C3–H15 1.11 1.09 -0.72
C3–H16 1.04 1.09 2.05
C5–H17 1.10 1.07 -0.45
C6–H18 1.10 1.09 -0.35
C8–H19 1.05 1.09 1.11
C9–H20 1.07 1.08 0.20
N11–H21 0.99 1.01 0.74
N11–H22 0.94 1.00 3.38
C12–H23 1.08 1.09 -0.06
C13–H24 1.08 1.08 0.53

**Cc1ccc(CC(=O)/C=C/F)cc1**

Energy above the relaxed shape: 1.94 eV

atom	Fx (eV/Å)	Fy (eV/Å)	Fz (eV/Å)	x (Å)	y (Å)	z (Å)
C1	-2.82	-0.13	-3.27	-1.45	1.19	-3.30
C2	0.91	5.13	1.75	-0.70	0.69	-2.17
C3	1.22	-3.64	0.57	-0.19	-0.51	-2.05
C4	0.83	1.41	2.79	0.63	-0.88	-0.99
C5	-2.76	-0.26	-3.78	0.97	0.06	0.06
C6	-0.34	4.93	4.25	1.75	-0.38	1.17
C7	-4.90	3.04	0.01	1.08	-1.25	2.12
O8	2.14	-4.86	0.80	1.30	-2.38	2.28
C9	0.45	0.67	0.46	-0.23	-0.69	2.69
C10	0.43	1.53	-1.05	-0.95	-1.42	3.57
F11	0.63	-0.71	-0.34	-2.04	-0.91	4.19
C12	1.18	-1.30	-0.43	0.43	1.36	-0.08
C13	-2.35	0.77	-1.49	-0.26	1.69	-1.20
H14	0.60	1.97	1.14	-1.98	0.27	-3.84
H15	1.53	-1.87	-0.39	-2.24	2.03	-3.06
H16	-0.40	-0.16	1.08	-0.81	1.58	-4.15
H17	-0.30	-0.29	-0.50	-0.40	-1.28	-2.76
H18	-0.08	-0.19	-0.72	0.97	-1.88	-0.76
H19	-0.49	-2.10	-1.56	2.03	0.61	1.84
H20	4.14	-1.98	-1.37	2.61	-0.78	0.92
H21	-0.10	-0.49	0.29	-0.49	0.34	2.43
H22	-0.36	-0.48	0.60	-0.65	-2.43	3.77
H23	0.28	0.79	1.05	0.72	2.14	0.57
H24	0.56	-1.78	0.13	-0.62	2.78	-1.33

Bond to hydrogen, length, relaxed length, force on H away from its neighbour:
C1–H14 1.19 1.09 -2.31
C1–H15 1.18 1.09 -2.44
C1–H16 1.13 1.08 -1.09
C3–H17 1.07 1.08 0.60
C4–H18 1.08 1.09 0.00
C6–H19 1.23 1.10 -2.66
C6–H20 0.98 1.09 4.79
C9–H21 1.09 1.09 -0.51
C10–H22 1.07 1.08 0.46
C12–H23 1.06 1.08 1.31
C13–H24 1.16 1.08 -1.87

**Nc1ccc(/C=C/[C@@H](C=O)[C@H]2CO2)cc1**

Energy above the relaxed shape: 6.98 eV

atom	Fx (eV/Å)	Fy (eV/Å)	Fz (eV/Å)	x (Å)	y (Å)	z (Å)
N1	-1.05	-1.80	0.12	4.13	-3.17	0.57
C2	4.55	-3.78	1.21	3.02	-2.26	0.27
C3	0.41	0.87	-1.73	3.30	-1.15	-0.43
C4	3.51	2.98	-2.53	2.32	-0.29	-0.79
C5	-9.12	0.89	1.37	1.16	-0.51	-0.32
C6	15.44	2.44	-6.74	-0.08	0.36	-0.56
C7	-13.44	-2.00	6.97	-1.21	0.40	-0.23
C8	0.60	-1.21	-5.65	-2.23	1.44	-0.47
C9	-3.46	-0.18	0.46	-3.33	0.77	-1.30
O10	3.91	0.82	-1.16	-4.48	0.46	-0.88
C11	-1.08	6.21	5.67	-2.81	2.09	0.58
C12	-15.56	-7.66	8.13	-2.15	3.40	1.20
O13	3.24	-1.55	0.09	-3.48	3.46	0.43
C14	-4.30	-5.93	4.42	0.89	-1.62	0.38
C15	-2.01	1.97	-0.16	1.82	-2.61	0.77
H16	1.01	2.50	-0.63	3.77	-4.17	0.78
H17	-0.96	0.23	0.39	4.93	-3.21	-0.07
H18	2.35	-0.33	-0.21	4.12	-0.99	-1.04
H19	0.49	-0.66	0.60	2.43	0.57	-1.49
H20	-1.55	-2.28	2.27	0.36	1.29	-1.37
H21	1.85	1.36	-1.70	-1.76	-0.39	0.52
H22	0.24	0.22	-0.70	-1.79	2.20	-1.09
H23	-0.06	-0.34	0.30	-3.10	0.68	-2.38
H24	-0.41	-0.56	1.12	-3.45	1.51	1.18
H25	11.10	5.47	-5.97	-1.43	3.73	0.83
H26	1.05	-0.40	-3.67	-2.39	3.57	2.42
H27	3.34	2.01	-1.46	-0.30	-2.02	0.79
H28	-0.06	0.69	-0.82	1.65	-3.47	1.44

Bond to hydrogen, length, relaxed length, force on H away from its neighbour:
N1–H16 1.08 1.01 -2.77
N1–H17 1.03 1.01 -1.00
C3–H18 1.03 1.08 1.94
C4–H19 1.11 1.08 -0.84
C6–H20 1.31 1.09 -3.54
C7–H21 1.22 1.08 -2.76
C8–H22 1.07 1.09 0.66
C9–H23 1.11 1.11 -0.28
C11–H24 1.05 1.09 1.20
C12–H25 0.87 1.09 13.73
C12–H26 1.25 1.09 -3.82
C14–H27 1.32 1.08 -4.07
C15–H28 1.10 1.08 -1.03

**COP(=O)(Cc1cccs1)OC**

Energy above the relaxed shape: 11.00 eV

atom	Fx (eV/Å)	Fy (eV/Å)	Fz (eV/Å)	x (Å)	y (Å)	z (Å)
C1	0.10	6.44	3.49	-0.35	-0.76	-2.00
O2	-2.70	-0.55	2.83	0.39	-1.30	-0.88
P3	-8.64	2.94	-8.18	-0.33	-1.04	0.73
O4	7.48	-1.11	0.58	-2.03	-0.69	0.62
C5	1.62	-0.20	6.48	0.77	0.13	1.27
C6	-4.42	3.69	-2.19	0.94	1.40	0.68
C7	-5.97	-10.08	9.76	-0.10	2.38	0.33
C8	13.71	-8.05	-3.32	0.13	3.27	-0.49
C9	-0.75	-0.34	-0.05	1.50	3.26	-1.02
S10	4.83	1.48	-2.92	2.11	1.79	-0.32
O11	1.92	-3.55	3.31	-0.10	-2.34	1.35
C12	14.43	-0.02	-4.60	-0.87	-3.58	1.17
H13	2.85	-1.15	0.14	-1.52	-0.48	-1.89
H14	-2.31	-1.90	-0.67	0.30	0.29	-2.06
H15	0.54	-2.38	-3.14	-0.08	-1.26	-2.82
H16	1.18	-0.46	-2.07	0.31	0.33	2.38
H17	-1.29	-0.01	-0.20	1.80	-0.31	1.46
H18	3.83	1.40	-1.81	-1.31	2.06	0.89
H19	-10.31	16.41	-3.61	-0.26	3.99	-0.63
H20	-1.20	-2.48	2.11	2.03	4.06	-1.75
H21	-16.52	4.47	1.09	-1.66	-3.30	1.15
H22	1.32	-3.49	3.30	-0.42	-4.19	1.79
H23	0.30	-1.05	-0.33	-0.65	-3.76	0.13

Bond to hydrogen, length, relaxed length, force on H away from its neighbour:
C1–H13 1.21 1.09 -3.01
C1–H14 1.24 1.09 -2.80
C1–H15 1.00 1.09 3.92
C5–H16 1.22 1.08 -2.41
C5–H17 1.14 1.10 -1.20
C7–H18 1.37 1.08 -4.45
C8–H19 0.83 1.08 19.67
C9–H20 1.21 1.08 -3.45
C12–H21 0.84 1.08 17.03
C12–H22 0.98 1.08 4.87
C12–H23 1.08 1.09 0.55

**O=C1NC(=O)[C@@H](Oc2ccccc2)N1**

Energy above the relaxed shape: 0.30 eV

atom	Fx (eV/Å)	Fy (eV/Å)	Fz (eV/Å)	x (Å)	y (Å)	z (Å)
O1	0.06	-0.16	-0.19	-4.61	-1.30	-0.10
C2	-0.14	0.93	1.20	-3.41	-1.33	-0.13
N3	0.13	0.25	0.43	-2.62	-1.99	-1.09
C4	-0.22	0.10	0.19	-1.28	-1.81	-0.89
O5	-0.04	0.05	0.07	-0.37	-2.28	-1.52
C6	-0.70	0.68	0.80	-1.17	-0.84	0.31
O7	0.12	-0.07	-0.06	-0.76	0.45	-0.10
C8	0.01	0.00	-0.01	0.57	0.77	0.04
C9	0.02	0.02	0.00	1.60	-0.16	-0.11
C10	0.00	0.00	0.01	2.92	0.27	0.05
C11	-0.01	-0.02	0.00	3.21	1.59	0.33
C12	0.01	0.02	0.00	2.17	2.51	0.45
C13	0.00	0.00	0.00	0.85	2.10	0.31
N14	2.34	-5.23	-5.28	-2.54	-0.73	0.82
H15	-0.06	0.00	0.02	-3.02	-2.53	-1.84
H16	0.00	-0.03	-0.01	-0.47	-1.22	1.06
H17	0.00	0.00	0.00	1.38	-1.18	-0.38
H18	-0.01	0.01	0.00	3.72	-0.45	-0.07
H19	0.00	0.00	0.00	4.23	1.91	0.44
H20	0.00	-0.01	0.00	2.38	3.55	0.67
H21	0.00	0.00	0.00	0.03	2.80	0.41
H22	-1.51	3.46	2.84	-2.84	-0.07	1.39

Bond to hydrogen, length, relaxed length, force on H away from its neighbour:
N3–H15 1.01 1.01 0.01
C6–H16 1.09 1.09 0.00
C9–H17 1.08 1.08 0.00
C10–H18 1.08 1.08 -0.01
C11–H19 1.07 1.07 0.00
C12–H20 1.08 1.08 -0.01
C13–H21 1.08 1.08 0.00
N14–H22 0.92 1.00 4.72

**CS(=O)(=O)C(=O)/C=C/[C@@H](O)CF**

Energy above the relaxed shape: 1.80 eV

atom	Fx (eV/Å)	Fy (eV/Å)	Fz (eV/Å)	x (Å)	y (Å)	z (Å)
C1	-1.71	0.18	-2.76	-2.83	2.36	1.72
S2	-0.46	-2.95	6.85	-2.08	0.79	1.56
O3	-1.23	1.06	-5.01	-1.52	0.49	3.00
O4	1.05	1.19	-0.21	-3.03	-0.19	1.06
C5	-1.04	1.87	-0.53	-0.72	1.01	0.45
O6	0.54	0.38	-0.38	-0.70	2.10	-0.06
C7	-4.53	-4.24	6.32	0.12	-0.10	0.21
C8	6.24	3.16	-5.84	1.08	-0.08	-0.57
C9	1.51	-1.89	-0.68	2.04	-1.15	-0.84
O10	0.90	-0.26	-0.83	1.72	-2.30	-0.05
C11	1.84	-0.61	1.50	2.00	-1.51	-2.35
F12	-1.41	1.43	0.27	2.98	-2.57	-2.56
H13	0.07	-0.31	0.37	-3.69	2.22	2.36
H14	0.92	-0.14	1.51	-3.29	2.61	0.69
H15	0.64	0.41	0.17	-2.19	3.12	2.07
H16	0.35	2.33	-1.88	-0.07	-1.06	0.91
H17	-1.01	-2.12	1.49	1.37	0.91	-1.19
H18	-1.05	-0.05	0.32	3.11	-0.83	-0.68
H19	-0.71	1.19	0.35	2.28	-3.06	-0.37
H20	-0.78	-0.48	-0.77	1.03	-1.88	-2.54
H21	-0.15	-0.16	-0.26	2.32	-0.65	-2.94

Bond to hydrogen, length, relaxed length, force on H away from its neighbour:
C1–H13 1.08 1.09 0.20
C1–H14 1.16 1.09 -1.74
C1–H15 1.05 1.08 0.74
C7–H16 1.20 1.08 -3.01
C8–H17 1.20 1.09 -2.75
C9–H18 1.13 1.10 -0.96
O10–H19 1.00 0.95 -1.42
C11–H20 1.06 1.08 1.02
C11–H21 1.09 1.08 -0.03